## Geometry and vibrations, calculated (isolated molecules, Å, at the energy minimum)

### CC/C(O)=C\C(=O)Cc1ccco1, C10H12O3

25
CC/C(O)=C\C(=O)Cc1ccco1 C10H12O3
C -0.47 -3.44 0.76
C 0.47 -3.02 -0.37
C -0.00 -1.75 -1.00
O -0.83 -1.99 -2.04
C 0.29 -0.49 -0.61
C 1.15 -0.14 0.52
O 1.61 -0.95 1.31
C 1.48 1.34 0.69
C 0.36 2.26 0.40
C 0.16 3.22 -0.55
C -1.16 3.74 -0.32
C -1.65 3.05 0.73
O -0.74 2.15 1.19
H -0.15 -4.40 1.18
H -0.46 -2.70 1.56
H -1.49 -3.56 0.40
H 0.49 -3.78 -1.15
H 1.47 -2.87 0.03
H -1.15 -1.16 -2.39
H -0.14 0.34 -1.17
H 1.84 1.46 1.71
H 2.31 1.57 0.01
H 0.87 3.53 -1.30
H -1.66 4.51 -0.87
H -2.58 3.08 1.27

Frequencies (harmonic, cm-1): 17, 34, 58, 68, 91, 170, 189, 222, 232, 283, 313, 381, 411, 478, 519, 564, 611, 621, 669, 688, 749, 776, 797, 820, 832, 843, 878, 899, 919, 952, 965, 1013, 1030, 1089, 1100, 1102, 1144, 1177, 1197, 1229, 1242, 1268, 1286, 1319, 1341, 1362, 1407, 1424, 1453, 1461, 1486, 1508, 1515, 1549, 1642, 1656, 1736, 3047, 3058, 3071, 3116, 3123, 3136, 3151, 3154, 3256, 3267, 3292, 3802
Zero-point energy: 127.6 kcal/mol
Entropy at 298.15 K (vibrations below 60 cm^-1 counted as 60): 475.4 J/(mol K)
Rotational constants (GHz): 1.459, 0.433, 0.393

### CCCC(=O)/C=C(/O)C#N, C7H9NO2

19
CCCC(=O)/C=C(/O)C#N C7H9NO2
C 0.16 2.26 1.63
C -1.15 1.66 1.13
C -1.04 0.17 0.87
C -0.21 -0.18 -0.34
O 0.19 0.66 -1.13
C 0.08 -1.62 -0.52
C 0.82 -2.09 -1.53
O 1.05 -3.42 -1.65
C 1.42 -1.28 -2.56
N 1.98 -0.82 -3.46
H 0.47 1.79 2.57
H 0.05 3.33 1.81
H 0.95 2.12 0.90
H -1.46 2.16 0.22
H -1.94 1.83 1.87
H -0.63 -0.36 1.74
H -2.03 -0.28 0.70
H -0.31 -2.33 0.19
H 1.60 -3.58 -2.43

Frequencies (harmonic, cm-1): 33, 45, 103, 133, 176, 183, 219, 290, 296, 304, 361, 380, 414, 555, 614, 651, 682, 795, 808, 850, 891, 908, 949, 1060, 1071, 1099, 1150, 1244, 1250, 1278, 1309, 1378, 1394, 1418, 1426, 1455, 1491, 1508, 1518, 1681, 1759, 2271, 3017, 3039, 3050, 3059, 3095, 3116, 3131, 3201, 3825
Zero-point energy: 94.3 kcal/mol
Entropy at 298.15 K (vibrations below 60 cm^-1 counted as 60): 431.7 J/(mol K)
Rotational constants (GHz): 2.785, 0.674, 0.578

### CCCC(=O)/C=C(/O)C(C)(C)C, C10H18O2

30
CCCC(=O)/C=C(/O)C(C)(C)C C10H18O2
C -0.96 -3.23 2.16
C 0.40 -2.62 2.50
C 1.11 -2.08 1.27
C 0.48 -0.81 0.72
O -0.35 -0.19 1.37
C 0.98 -0.43 -0.61
C 0.70 0.63 -1.40
O 1.33 0.73 -2.59
C -0.26 1.79 -1.16
C -0.24 2.76 -2.35
C -1.68 1.26 -1.00
C 0.18 2.57 0.09
H -0.84 -4.06 1.46
H -1.45 -3.62 3.05
H -1.61 -2.49 1.71
H 0.26 -1.81 3.22
H 1.03 -3.37 2.97
H 2.15 -1.83 1.50
H 1.15 -2.83 0.48
H 1.71 -1.13 -1.01
H 1.92 -0.02 -2.70
H -0.93 3.57 -2.14
H -0.55 2.27 -3.27
H 0.75 3.18 -2.51
H -2.36 2.10 -0.84
H -1.77 0.59 -0.16
H -2.00 0.75 -1.91
H -0.50 3.41 0.23
H 0.15 1.94 0.97
H 1.19 2.97 -0.05

Frequencies (harmonic, cm-1): 26, 37, 89, 119, 140, 177, 206, 212, 239, 260, 261, 286, 308, 315, 347, 378, 388, 414, 468, 522, 550, 574, 675, 677, 698, 806, 827, 874, 890, 910, 956, 960, 961, 972, 1056, 1060, 1068, 1083, 1096, 1153, 1210, 1248, 1250, 1259, 1263, 1296, 1310, 1375, 1395, 1396, 1401, 1416, 1430, 1459, 1468, 1482, 1488, 1494, 1498, 1506, 1510, 1517, 1518, 1536, 1632, 1735, 3019, 3035, 3036, 3036, 3045, 3049, 3061, 3093, 3103, 3105, 3112, 3118, 3122, 3127, 3133, 3160, 3162, 3799
Zero-point energy: 166.5 kcal/mol
Entropy at 298.15 K (vibrations below 60 cm^-1 counted as 60): 487.3 J/(mol K)
Rotational constants (GHz): 1.820, 0.470, 0.428

### CCCC(=O)/C=C(\O)C(C)(C)C, C10H18O2

30
CCCC(=O)/C=C(\O)C(C)(C)C C10H18O2
C -1.87 -1.17 3.70
C -2.54 0.03 3.05
C -1.60 0.77 2.11
C -1.25 -0.00 0.85
O -1.95 -0.96 0.49
C -0.10 0.43 0.10
C 0.26 -0.19 -1.06
O -0.44 -1.22 -1.53
C 1.43 0.17 -1.93
C 2.22 1.35 -1.38
C 2.36 -1.05 -2.03
C 0.91 0.52 -3.33
H -1.56 -1.90 2.96
H -0.99 -0.87 4.27
H -2.55 -1.67 4.39
H -3.41 -0.30 2.49
H -2.88 0.72 3.81
H -0.67 1.05 2.62
H -2.05 1.71 1.77
H 0.49 1.26 0.46
H -1.18 -1.37 -0.88
H 1.59 2.25 -1.31
H 3.05 1.57 -2.04
H 2.62 1.13 -0.39
H 3.20 -0.82 -2.67
H 2.74 -1.32 -1.04
H 1.82 -1.91 -2.44
H 0.36 -0.32 -3.76
H 1.74 0.76 -3.99
H 0.25 1.38 -3.29

Frequencies (harmonic, cm-1): 24, 39, 89, 122, 132, 148, 202, 219, 263, 270, 276, 292, 314, 326, 344, 379, 386, 419, 477, 556, 584, 662, 739, 766, 794, 823, 882, 894, 928, 951, 957, 960, 964, 969, 1052, 1053, 1070, 1098, 1110, 1162, 1190, 1245, 1251, 1262, 1301, 1317, 1378, 1391, 1394, 1397, 1408, 1418, 1429, 1460, 1469, 1485, 1490, 1497, 1500, 1507, 1508, 1511, 1517, 1531, 1651, 1681, 3024, 3034, 3035, 3036, 3038, 3052, 3067, 3094, 3108, 3110, 3114, 3115, 3116, 3126, 3135, 3138, 3155, 3241
Zero-point energy: 166.7 kcal/mol
Entropy at 298.15 K (vibrations below 60 cm^-1 counted as 60): 484.4 J/(mol K)
Rotational constants (GHz): 2.072, 0.412, 0.393

### CCCC(=O)/C=C(\O)CC, C8H14O2

24
CCCC(=O)/C=C(\O)CC C8H14O2
C 1.69 0.47 3.05
C 0.64 1.54 2.78
C -0.46 1.04 1.85
C -0.00 0.83 0.42
O 1.05 1.35 0.02
C -0.83 0.03 -0.44
C -0.49 -0.18 -1.75
O 0.61 0.33 -2.28
C -1.29 -1.00 -2.70
C -0.52 -2.24 -3.16
H 2.18 0.16 2.13
H 1.24 -0.41 3.51
H 2.46 0.84 3.73
H 1.11 2.41 2.33
H 0.19 1.85 3.72
H -0.89 0.11 2.22
H -1.28 1.76 1.80
H -1.74 -0.41 -0.06
H 1.05 0.84 -1.55
H -2.23 -1.28 -2.23
H -1.52 -0.38 -3.57
H 0.42 -1.96 -3.62
H -0.30 -2.89 -2.31
H -1.10 -2.81 -3.88

Frequencies (harmonic, cm-1): 25, 49, 89, 131, 147, 155, 209, 243, 282, 298, 355, 373, 427, 524, 591, 666, 715, 785, 797, 810, 868, 892, 924, 957, 959, 1010, 1069, 1091, 1098, 1100, 1113, 1170, 1232, 1250, 1282, 1305, 1361, 1378, 1392, 1409, 1416, 1421, 1460, 1476, 1486, 1491, 1506, 1507, 1517, 1518, 1656, 1692, 3026, 3036, 3050, 3053, 3054, 3069, 3095, 3108, 3114, 3125, 3128, 3142, 3188, 3216
Zero-point energy: 131.6 kcal/mol
Entropy at 298.15 K (vibrations below 60 cm^-1 counted as 60): 441.3 J/(mol K)
Rotational constants (GHz): 3.184, 0.559, 0.545

### CCCC(=O)/C=C(/O)CC(=O)O, C8H12O4

24
CCCC(=O)/C=C(/O)CC(=O)O C8H12O4
C 0.77 -2.39 2.70
C 1.83 -2.04 1.66
C 1.24 -1.84 0.27
C 0.43 -0.57 0.12
O 0.41 0.28 1.00
C -0.29 -0.44 -1.15
C -0.96 0.65 -1.57
O -1.59 0.59 -2.75
C -1.10 1.91 -0.76
C -1.34 3.16 -1.55
O -1.77 3.22 -2.68
O -1.07 4.26 -0.84
H 0.03 -1.60 2.78
H 0.26 -3.31 2.43
H 1.22 -2.53 3.68
H 2.57 -2.83 1.61
H 2.34 -1.12 1.96
H 2.03 -1.79 -0.49
H 0.61 -2.68 -0.01
H -0.27 -1.29 -1.82
H -1.85 1.49 -3.01
H -1.95 1.81 -0.08
H -0.24 2.03 -0.11
H -1.29 5.02 -1.39

Frequencies (harmonic, cm-1): 18, 37, 49, 59, 98, 138, 168, 204, 258, 263, 306, 382, 387, 426, 459, 549, 560, 580, 670, 675, 706, 734, 803, 850, 864, 889, 906, 946, 959, 963, 1068, 1084, 1099, 1154, 1182, 1220, 1250, 1282, 1301, 1324, 1335, 1379, 1401, 1416, 1437, 1442, 1458, 1486, 1489, 1506, 1518, 1670, 1736, 1787, 3021, 3036, 3043, 3048, 3061, 3091, 3111, 3129, 3146, 3189, 3560, 3760
Zero-point energy: 123.1 kcal/mol
Entropy at 298.15 K (vibrations below 60 cm^-1 counted as 60): 478.9 J/(mol K)
Rotational constants (GHz): 2.112, 0.385, 0.340